**Calculated bond lengths and angles (gas phase, atoms numbered as in the SMILES, hydrogens last)**

CC(C)[C@@H]1CN[C@@H]([Si](C)(C)C)[C@@H](C(=O)O)C1

bond: length (Å)
- C1-C2: 1.527
- C2-C3: 1.526
- C2-C4: 1.536
- C4-C5: 1.527
- C5-N6: 1.467
- N6-C7: 1.473
- C7-Si8: 1.902
- Si8-C9: 1.871
- Si8-C10: 1.865
- Si8-C11: 1.863
- C7-C12: 1.534
- C12-C13: 1.525
- C13=O14: 1.204
- C13-O15: 1.339
- C12-C16: 1.539
- C16-C4: 1.531

angle: value (degrees)
- C1-C2-C3: 109.2
- C1-C2-C4: 111.9
- C3-C2-C4: 111.5
- C2-C4-C5: 111.4
- C2-C4-C16: 111.6
- C5-C4-C16: 109.5
- C4-C5-N6: 110.6
- C5-N6-C7: 111.9
- N6-C7-Si8: 113.5
- N6-C7-C12: 107.3
- Si8-C7-C12: 115.6
- C7-Si8-C9: 106.4
- C7-Si8-C10: 106.8
- C7-Si8-C11: 112.9

CC(C)[C@@H]1CN[C@@H]([Si](C)(C)C)[C@H](C(=O)O)C1

bond: length (Å)
- C1-C2: 1.526
- C2-C3: 1.527
- C2-C4: 1.536
- C4-C5: 1.530
- C5-N6: 1.458
- N6-C7: 1.465
- C7-Si8: 1.899
- Si8-C9: 1.873
- Si8-C10: 1.869
- Si8-C11: 1.864
- C7-C12: 1.537
- C12-C13: 1.503
- C13=O14: 1.205
- C13-O15: 1.351
- C12-C16: 1.539
- C16-C4: 1.527

angle: value (degrees)
- C1-C2-C3: 109.1
- C1-C2-C4: 112.0
- C3-C2-C4: 111.9
- C2-C4-C5: 112.1
- C2-C4-C16: 111.6
- C5-C4-C16: 108.9
- C4-C5-N6: 114.3
- C5-N6-C7: 113.5
- N6-C7-Si8: 106.6
- N6-C7-C12: 111.8
- Si8-C7-C12: 117.2
- C7-Si8-C9: 108.3
- C7-Si8-C10: 112.0
- C7-Si8-C11: 107.6

C#C[C@@H](C=C)O/C=C\[Si](C)(C)C

bond: length (Å)
- C1#C2: 1.205
- C2-C3: 1.466
- C3-C4: 1.505
- C4=C5: 1.330
- C3-O6: 1.432
- O6-C7: 1.369
- C7=C8: 1.335
- C8-Si9: 1.863
- Si9-C10: 1.869
- Si9-C11: 1.868
- Si9-C12: 1.869

angle: value (degrees)
- C1-C2-C3: 179.5
- C2-C3-C4: 113.8
- C2-C3-O6: 111.7
- C4-C3-O6: 110.4
- C3-C4-C5: 125.3
- C3-O6-C7: 115.3
- O6-C7-C8: 120.7
- C7-C8-Si9: 124.5
- C8-Si9-C10: 110.1
- C8-Si9-C11: 110.3
- C8-Si9-C12: 107.6
- C10-Si9-C11: 109.5
- C10-Si9-C12: 109.5
- C11-Si9-C12: 109.9

COCC(=O)OCN(C)C

bond: length (Å)
- C1-O2: 1.415
- O2-C3: 1.392
- C3-C4: 1.520
- C4=O5: 1.203
- C4-O6: 1.337
- O6-C7: 1.471
- C7-N8: 1.408
- N8-C9: 1.453
- N8-C10: 1.453

angle: value (degrees)
- C1-O2-C3: 112.8
- O2-C3-C4: 113.8
- C3-C4-O5: 125.6
- C3-C4-O6: 110.0
- O5-C4-O6: 124.4
- C4-O6-C7: 114.8
- O6-C7-N8: 110.4
- C7-N8-C9: 113.7
- C7-N8-C10: 113.7
- C9-N8-C10: 112.1

C[S@@](=O)/C=C/[C@H](C=O)C(N)=O

bond: length (Å)
- C1-S2: 1.798
- S2=O3: 1.481
- S2-C4: 1.776
- C4=C5: 1.328
- C5-C6: 1.512
- C6-C7: 1.516
- C7=O8: 1.207
- C6-C9: 1.526
- C9-N10: 1.347
- C9=O11: 1.218

angle: value (degrees)
- C1-S2-O3: 107.0
- C1-S2-C4: 95.5
- O3-S2-C4: 107.2
- S2-C4-C5: 118.1
- C4-C5-C6: 125.6
- C5-C6-C7: 106.9
- C5-C6-C9: 111.8
- C7-C6-C9: 119.3
- C6-C7-O8: 126.8
- C6-C9-N10: 117.2
- C6-C9-O11: 119.2
- N10-C9-O11: 123.6

C[S@@](=O)/C=C\[C@@H](C=O)C(N)=O

bond: length (Å)
- C1-S2: 1.796
- S2=O3: 1.491
- S2-C4: 1.776
- C4=C5: 1.334
- C5-C6: 1.501
- C6-C7: 1.515
- C7=O8: 1.205
- C6-C9: 1.533
- C9-N10: 1.346
- C9=O11: 1.218

angle: value (degrees)
- C1-S2-O3: 105.9
- C1-S2-C4: 96.4
- O3-S2-C4: 110.0
- S2-C4-C5: 127.7
- C4-C5-C6: 128.2
- C5-C6-C7: 110.7
- C5-C6-C9: 110.3
- C7-C6-C9: 107.9
- C6-C7-O8: 123.5
- C6-C9-N10: 114.6
- C6-C9-O11: 120.6
- N10-C9-O11: 124.8